Acidities, calculated (isolated molecules, 298.15 K, ±2 kJ/mol)

**C=CC(CC(C)=O)OC=C[SiH3]**

ion formed: atom; deprotonation enthalpy (kJ/mol)
C=CC([CH-]C(C)=O)OC=C[SiH3]: C; 1461
C=CC(CC([CH2-])=O)OC=C[SiH3]: C; 1491

**CC(=O)OC1NC(=O)C1C(C)C**

CC(=O)OC1[N-]C(=O)C1C(C)C: N; 1464
[CH2-]C(=O)OC1NC(=O)C1C(C)C: C; 1504
CC(=O)OC1NC(=O)[C-]1C(C)C: C; 1534

**CC(C)c1cccc(NCCO)c1**

CC(C)c1cccc([N-]CCO)c1: N; 1485
CC(C)c1cccc(NCC[O-])c1: O; 1518